Reaction thermochemistry (computed, gas phase, 298.15 K, from a machine-learned potential, ±0.03 eV)

reaction: type | heat of reaction (eV)
- OCCC1C=CCC=C1 + O ⇌ OCCC1C=CCCC1O: addition of water to the C=C bond | -0.415
- OCCC1C=CCC=C1 ⇌ O=CCC1C=CCC=C1 + [H][H]: loss of hydrogen from the alcohol | 0.738